**Enthalpies of homolysis, computed (gas phase, 298.15 K, ±2 kJ/mol)**

CC(=O)c1ccc(O)cc1

bond  radicals formed                              enthalpy of homolysis (kJ/mol)
C-C   methyl radical ([CH3]) + O=[C]c1ccc(O)cc1    354.4
O-H   CC(=O)c1ccc([O])cc1 + hydrogen atom ([H])    371.5
C-H   [CH2]C(=O)c1ccc(O)cc1 + hydrogen atom ([H])  405.2
C-C   acetyl radical (C[C]=O) + Oc1cc[c]cc1        417.5
C-H   CC(=O)c1[c]cc(O)cc1 + hydrogen atom ([H])    468.1
C-O   CC(=O)c1cc[c]cc1 + hydroxyl radical ([OH])   470.9
C-H   CC(=O)c1c[c]c(O)cc1 + hydrogen atom ([H])    473.7

CC(=O)OC1CCCC(C(F)(F)F)O1

bond  radicals formed                                      enthalpy of homolysis (kJ/mol)
C-O   CC([O])=O + FC(F)(F)C1CCC[CH]O1                      378.2
C-C   methyl radical ([CH3]) + O=[C]OC1CCCC(C(F)(F)F)O1    391.0
C-C   CC(=O)OC1CCC[CH]O1 + F[C](F)F                        401.5
C-H   CC(=O)OC1CCC[C](C(F)(F)F)O1 + hydrogen atom ([H])    402.2
C-O   acetyl radical (C[C]=O) + [O]C1CCCC(C(F)(F)F)O1      403.5
C-H   CC(=O)O[C]1CCCC(C(F)(F)F)O1 + hydrogen atom ([H])    410.3
C-H   [CH2]C(=O)OC1CCCC(C(F)(F)F)O1 + hydrogen atom ([H])  412.6
C-H   CC(=O)OC1C[CH]CC(C(F)(F)F)O1 + hydrogen atom ([H])   415.5
C-H   CC(=O)OC1[CH]CCC(C(F)(F)F)O1 + hydrogen atom ([H])   417.8
C-H   CC(=O)OC1CC[CH]C(C(F)(F)F)O1 + hydrogen atom ([H])   424.4
C-F   CC(=O)OC1CCCC([C](F)F)O1 + fluorine atom ([F])       529.7

C[Si](C)(C)C1CS1

bond  radicals formed                             enthalpy of homolysis (kJ/mol)
C-Si  methyl radical ([CH3]) + C[Si](C)C1CS1      384.8
C-Si  C[Si](C)C + [CH]1CS1                        392.8
C-H   C[Si](C)(C)[C]1CS1 + hydrogen atom ([H])    396.5
C-H   [CH2][Si](C)(C)C1CS1 + hydrogen atom ([H])  423.1
C-H   C[Si](C)(C)C1[CH]S1 + hydrogen atom ([H])   423.6

O=C(O)CC(=S)CCc1ccccc1

bond  radicals formed                                     enthalpy of homolysis (kJ/mol)
C-C   [CH2]C(=S)CC(=O)O + benzyl radical ([CH2]c1ccccc1)  254.9
C-C   O=[C]O + [CH2]C(=S)CCc1ccccc1                       306.2
C-C   [CH2]C(=O)O + S=[C]CCc1ccccc1                       330.4
C-H   O=C(O)CC(=S)[CH]Cc1ccccc1 + hydrogen atom ([H])     336.7
C-H   O=C(O)[CH]C(=S)CCc1ccccc1 + hydrogen atom ([H])     341.8
C-H   O=C(O)CC(=S)C[CH]c1ccccc1 + hydrogen atom ([H])     366.9
C-C   O=C(O)C[C]=S + [CH2]Cc1ccccc1                       367.7
C-C   [CH2]CC(=S)CC(=O)O + phenyl radical ([c]1ccccc1)    436.1
C-O   O=[C]CC(=S)CCc1ccccc1 + hydroxyl radical ([OH])     452.2
O-H   [O]C(=O)CC(=S)CCc1ccccc1 + hydrogen atom ([H])      461.4
C-H   O=C(O)CC(=S)CCc1[c]cccc1 + hydrogen atom ([H])      470.8
C-H   O=C(O)CC(=S)CCc1c[c]ccc1 + hydrogen atom ([H])      471.1
C-H   O=C(O)CC(=S)CCc1cc[c]cc1 + hydrogen atom ([H])      471.6

COc1cc(C(C)(C)C)n[nH]1

bond  radicals formed                                   enthalpy of homolysis (kJ/mol)
C-O   methyl radical ([CH3]) + CC(C)(C)c1cc([O])[nH]n1  224.9
C-C   COc1cc([C](C)C)n[nH]1 + methyl radical ([CH3])    322.5
N-H   COC1=CC(C(C)(C)C)=N[N]1 + hydrogen atom ([H])     390.3
C-H   [CH2]Oc1cc(C(C)(C)C)n[nH]1 + hydrogen atom ([H])  413.9
C-H   [CH2]C(C)(C)c1cc(OC)[nH]n1 + hydrogen atom ([H])  429.2
C-C   COc1c[c]n[nH]1 + tert-butyl radical (C[C](C)C)    439.6
C-O   methoxy radical (C[O]) + CC(C)(C)c1c[c][nH]n1     447.9
C-H   COc1[c]c(C(C)(C)C)n[nH]1 + hydrogen atom ([H])    502.8

COC(=O)C(C)(C)CC(N)=O

bond  radicals formed                                  enthalpy of homolysis (kJ/mol)
C-C   COC(=O)[C](C)C + [CH2]C(N)=O                     327.1
C-C   COC(=O)[C](C)CC(N)=O + methyl radical ([CH3])    330.8
C-O   methyl radical ([CH3]) + CC(C)(CC(N)=O)C([O])=O  368.6
C-C   [CH2]C(C)(C)C(=O)OC + N[C]=O                     374.8
C-C   CO[C]=O + C[C](C)CC(N)=O                         385.1
C-H   COC(=O)C(C)(C)[CH]C(N)=O + hydrogen atom ([H])   405.8
C-H   [CH2]OC(=O)C(C)(C)CC(N)=O + hydrogen atom ([H])  417.0
C-N   COC(=O)C(C)(C)C[C]=O + amino radical ([NH2])     419.0
C-O   methoxy radical (C[O]) + CC(C)([C]=O)CC(N)=O     421.6
C-H   [CH2]C(C)(CC(N)=O)C(=O)OC + hydrogen atom ([H])  428.9
N-H   COC(=O)C(C)(C)CC([NH])=O + hydrogen atom ([H])   473.5

C#CC(C)(C)C[N+](=O)[O-]

bond  radicals formed                                    enthalpy of homolysis (kJ/mol)
C-N   C#CC([CH2])(C)C + O=[N+][O-]                       258.5
C-C   C#C[C](C)C + [CH2][N+](=O)[O-]                     317.7
C-C   C#C[C](C)C[N+](=O)[O-] + methyl radical ([CH3])    323.3
C-H   C#CC(C)(C)[CH][N+](=O)[O-] + hydrogen atom ([H])   414.1
C-H   C#CC([CH2])(C)C[N+](=O)[O-] + hydrogen atom ([H])  433.4
C-C   [C]#C + C[C](C)C[N+](=O)[O-]                       499.3
C-H   [C]#CC(C)(C)C[N+](=O)[O-] + hydrogen atom ([H])    558.9

NC1CCNCS1

bond  radicals formed                      enthalpy of homolysis (kJ/mol)
C-N   amino radical ([NH2]) + [CH]1CCNCS1  343.6
C-H   N[C]1CCNCS1 + hydrogen atom ([H])    376.1
C-H   NC1CCN[CH]S1 + hydrogen atom ([H])   387.8
C-H   NC1C[CH]NCS1 + hydrogen atom ([H])   396.4
N-H   NC1CC[N]CS1 + hydrogen atom ([H])    402.6
C-H   NC1[CH]CNCS1 + hydrogen atom ([H])   415.6
N-H   [NH]C1CCNCS1 + hydrogen atom ([H])   419.3